Effects of one substituent, calculated (isolated molecules, 298.15 K, machine-learned potential, ±0.5 kcal/mol):

Bond dissociation enthalpy

| substituent | molecule | product | bond dissociation enthalpy (kcal/mol) |
| --- | --- | --- | --- |
| fluoro | C#Cc1ccc(F)s1 | C#Cc1[c]cc(F)s1 + [H] | 116.5 |
| H | C#Cc1cccs1 (2-ethynylthiophene) | C#Cc1[c]ccs1 + [H] | 116.6 |
| ethyl | C#Cc1ccc(CC)s1 | C#Cc1[c]cc(CC)s1 + [H] | 116.3 |
| phenyl | C#Cc1ccc(-c2ccccc2)s1 | C#Cc1[c]cc(-c2ccccc2)s1 + [H] | 116.4 |
| hydroxymethyl | C#Cc1ccc(CO)s1 | C#Cc1[c]cc(CO)s1 + [H] | 116.5 |

| substituent | molecule | product | bond dissociation enthalpy (kcal/mol) |
| --- | --- | --- | --- |
| methylthio | CSc1ccc(Cc2ccccc2)o1 | CSc1c[c]c(Cc2ccccc2)o1 + [H] | 119.8 |
| hydroxymethyl | OCc1ccc(Cc2ccccc2)o1 | OCc1c[c]c(Cc2ccccc2)o1 + [H] | 120.0 |
| cyclopropyl | c1ccc(Cc2ccc(C3CC3)o2)cc1 | [c]1cc(C2CC2)oc1Cc1ccccc1 + [H] | 120.0 |
| carbamoyl | NC(=O)c1ccc(Cc2ccccc2)o1 | NC(=O)c1c[c]c(Cc2ccccc2)o1 + [H] | 120.3 |
| tert-butyl | CC(C)(C)c1ccc(Cc2ccccc2)o1 | CC(C)(C)c1c[c]c(Cc2ccccc2)o1 + [H] | 119.7 |

Proton affinity

| substituent | molecule | product | proton affinity (kcal/mol) |
| --- | --- | --- | --- |
| cyano | N#Cc1ccc(N)nn1 | N#Cc1ccc(N)n[nH+]1 | 213.0 |
| isopropyl | CC(C)c1ccc(N)nn1 | CC(C)c1ccc(N)n[nH+]1 | 233.4 |
| acetoxy | CC(=O)Oc1ccc(N)nn1 | CC(=O)Oc1ccc(N)n[nH+]1 | 229.4 |
| dimethylamino | CN(C)c1ccc(N)nn1 | CN(C)c1ccc(N)n[nH+]1 | 238.7 |
| tert-butyl | CC(C)(C)c1ccc(N)nn1 | CC(C)(C)c1ccc(N)n[nH+]1 | 235.1 |